## Conformers of O/N=C\Cc1ccnc(NO)c1 (computed, isolated molecules, atoms numbered as in the SMILES, hydrogens last, ±0.4 kJ/mol)

conformer: shape | ΔE (kJ/mol)
1: H13-O1-N2-C3 -178°; N2-C3-C4-C5 -100°; C3-C4-C5-C6 65°; N8-C9-N10-O11 -151°; C9-N10-O11-H20 -125° | 0.0
2: H13-O1-N2-C3 -177°; N2-C3-C4-C5 -101°; C3-C4-C5-C6 61°; N8-C9-N10-O11 151°; C9-N10-O11-H20 125° | 0.1
3: H13-O1-N2-C3 180°; N2-C3-C4-C5 -180°; C3-C4-C5-C6 92°; N8-C9-N10-O11 152°; C9-N10-O11-H20 124° | 0.2
4: H13-O1-N2-C3 177°; N2-C3-C4-C5 101°; C3-C4-C5-C6 120°; N8-C9-N10-O11 152°; C9-N10-O11-H20 123° | 0.5